Computed heats of reaction (gas phase, 298.15 K, from a machine-learned potential, ±0.8 kcal/mol)

reaction,reaction enthalpy (kcal/mol)
Fc1ccc(C2=NCCO2)cc1 + ClCl (chlorine) -> Fc1ccc(C2=NCC(Cl)O2)cc1 + Cl (hydrogen chloride),-32.0
Fc1ccc(C2=NCCO2)cc1 + ClCl (chlorine) -> Fc1ccc(C2=NCCO2)cc1Cl + Cl (hydrogen chloride),-26.4
N#CCC1=NCCO1 + C (methane) -> CC#N (acetonitrile) + CC1=NCCO1,-2.7
N#CCC1=NCCO1 + C (methane) -> C#N (hydrogen cyanide) + CCC1=NCCO1,6.0
N#Cc1ccc(C2=NCCO2)cc1 + O[N+](=O)[O-] (nitric acid) -> N#Cc1ccc(C2=NCCO2)c([N+](=O)[O-])c1 + O (water),-21.6
N#Cc1ccc(C2=NCCO2)cc1 + ClCl (chlorine) -> N#Cc1ccc(C2=NCC(Cl)O2)cc1 + Cl (hydrogen chloride),-31.6